## Tautomeric equilibria (calculated, isolated molecules, 298.15 K, ±1.4 kJ/mol)

tautomer A: tautomer B, ΔH (A to B) (kJ/mol), ΔG (A to B) (kJ/mol), B at equilibrium (%)
OC(O)=CNCCl: O=C(O)CNCCl, -97, -98, >99